Computed isomers of C3H4ClN3S (isolated molecules, 298.15 K, from a machine-learned potential, ±0.4 kcal/mol)

isomer         ΔH relative to the lowest isomer listed (kcal/mol)
N#CNC(=S)NCCl  0.0
N#CCNC(=S)NCl  19.5